**Tautomeric equilibria (calculated, isolated molecules, 298.15 K, ±0.2 to 0.6 kcal/mol)**

| tautomer A | tautomer B | ΔH (A to B) (kcal/mol) | ΔG (A to B) (kcal/mol) | B at equilibrium (%) |
| --- | --- | --- | --- | --- |
| N#CCC(=O)O | N#CC=C(O)O | 14.6 | 15.1 | <1 |
| N#Cc1ccc(CC(=O)O)cc1 | N#Cc1ccc(C=C(O)O)cc1 | 20.2 | 20.2 | <1 |
| NCC(=O)O (glycine) | NC=C(O)O | 26.7 | 27.0 | <1 |
| NCC(=O)O (glycine) | N=CC(O)O | 24.2 | 24.6 | <1 |
| O=C(O)CBr | OC(O)=CBr | 21.4 | 21.4 | <1 |
| O=C(O)CCl | OC(O)=CCl | 21.2 | 21.2 | <1 |
| O=C(O)COC(F)(F)F | OC(O)=COC(F)(F)F | 24.5 | 23.4 | <1 |
| O=C(O)Cc1ccncc1 | O=C(O)C=C1C=CNC=C1 | 10.2 | 10.6 | <1 |
| O=C(O)Cc1ccncc1 | OC(O)=Cc1ccncc1 | 20.3 | 20.4 | <1 |
| C#CCC(=O)OC(=O)CC(C)(C)C | C#CC=C(O)OC(O)=CC(C)(C)C | 37.1 | 37.1 | <1 |
| C#CCC(=O)OC(=O)CC(C)(C)C | C#CCC(=O)OC(O)=CC(C)(C)C | 20.0 | 19.9 | <1 |
| C#CCC(=O)OC(=O)CC(C)(C)C | C#CC=C(O)OC(=O)CC(C)(C)C | 11.6 | 12.1 | <1 |
| C#CCC(=O)OC(=O)CC(N)=O | C#CC=C(O)OC(=O)C=C(N)O | 16.5 | 17.2 | <1 |
| C#CCC(=O)OC(=O)CC(N)=O | C#CC=C(O)OC(O)=CC(N)=O | 20.6 | 21.3 | <1 |
| C#CCC(=O)OC(=O)CC(N)=O | C#CCC(=O)OC(=O)CC(=N)O | 13.4 | 13.7 | <1 |
| C#CCC(=O)OC(=O)CC(N)=O | C#CCC(=O)OC(=O)C=C(N)O | 4.4 | 5.2 | <1 |
| C#CCC(=O)OC(=O)CCC(=O)O | C#CCC(=O)OC(O)=CCC(=O)O | 17.5 | 17.8 | <1 |
| C#CCC(=O)OC(=O)CCC(=O)O | C#CCC(=O)OC(=O)CC=C(O)O | 22.5 | 23.4 | <1 |
| C#CCC(=O)OC(=O)CCC(=O)O | C#CC=C(O)OC(O)=CCC(=O)O | 35.1 | 35.5 | <1 |
| C#CCC(=O)OC(=O)CCC(=O)O | C#CC=C(O)OC(O)=CC=C(O)O | 54.7 | 55.4 | <1 |
| C#CCC(=O)OC(=O)C[Si](C)(C)C | C#CC=C(O)OC(=O)C[Si](C)(C)C | 10.6 | 11.1 | <1 |
| C#CCC(=O)OC(=O)C[Si](C)(C)C | C#CC=C(O)OC(O)=C[Si](C)(C)C | 35.7 | 36.0 | <1 |
| C#CCC(=O)OC(=O)C[Si](C)(C)C | C#CCC(=O)OC(O)=C[Si](C)(C)C | 17.4 | 17.6 | <1 |
| C#CCCC(=O)OC(=O)CC#N | C#CCC=C(O)OC(=O)CC#N | 18.8 | 19.2 | <1 |
| C#CCCC(=O)OC(=O)CC#N | C#CCC=C(O)OC(O)=CC#N | 36.2 | 36.9 | <1 |
| C#CCCC(=O)OC(=O)CC#N | C#CCCC(=O)OC(O)=CC#N | 11.1 | 11.9 | <1 |